**Conformers (calculated, gas phase, atoms numbered as in the SMILES, hydrogens last, from a machine-learned potential, ±0.004 eV)**

**CC(C)c1c(N)cccc1Br**

conformer	shape	ΔE (eV)
1	C1-C2-C4-C5 -59°; C4-C5-N6-H19 -31°	0.000
2	C1-C2-C4-C5 111°; C4-C5-N6-H19 -41°	0.052

**CC(C)c1c(NC(=O)c2ccncn2)ccnc1SCN**

conformer	shape	ΔE (eV)
1	C1-C2-C4-C5 -127°; C4-C5-N6-C7 165°; C5-N6-C7-O8 -1°; N6-C7-C9-C10 180°; N17-C18-S19-C20 -6°; hydrogen bond N6-H···N14 2.09 Å	0.000
2	C1-C2-C4-C5 117°; C4-C5-N6-C7 -179°; C5-N6-C7-O8 -1°; N6-C7-C9-C10 -180°; N17-C18-S19-C20 2°; hydrogen bond N6-H···N14 2.07 Å	0.003
3	C1-C2-C4-C5 66°; C4-C5-N6-C7 -179°; C5-N6-C7-O8 -1°; N6-C7-C9-C10 180°; N17-C18-S19-C20 -1°; hydrogen bond N6-H···N14 2.09 Å	0.012
4	C1-C2-C4-C5 68°; C4-C5-N6-C7 177°; C5-N6-C7-O8 -1°; N6-C7-C9-C10 -180°; N17-C18-S19-C20 4°; hydrogen bond N6-H···N14 2.09 Å	0.016

**CC(C)c1c(NO)cccc1OC(F)(F)F**

conformer	shape	ΔE (eV)
1	C1-C2-C4-C5 -61°; C4-C5-N6-O7 -156°; C5-N6-O7-H25 -122°; C10-C11-O12-C13 82°; C11-O12-C13-F14 55°	0.000
2	C1-C2-C4-C5 -116°; C4-C5-N6-O7 168°; C5-N6-O7-H25 122°; C10-C11-O12-C13 58°; C11-O12-C13-F14 164°	0.010
3	C1-C2-C4-C5 109°; C4-C5-N6-O7 -167°; C5-N6-O7-H25 -122°; C10-C11-O12-C13 8°; C11-O12-C13-F14 56°	0.025
4	C1-C2-C4-C5 109°; C4-C5-N6-O7 -73°; C5-N6-O7-H25 129°; C10-C11-O12-C13 50°; C11-O12-C13-F14 163°	0.036

**CC(C)c1c(O)cc(Br)cc1S(=O)(=O)[C@@H]1CCS[C@@H]2C[C@H]12**

conformer	shape	ΔE (eV)
1	C1-C2-C4-C5 62°; C4-C5-O6-H29 179°; C10-C11-S12-O13 5°; C11-S12-C15-C16 176°	0.000
2	C1-C2-C4-C5 64°; C4-C5-O6-H29 -179°; C10-C11-S12-O13 -3°; C11-S12-C15-C16 -62°	0.020
3	C1-C2-C4-C5 63°; C4-C5-O6-H29 5°; C10-C11-S12-O13 138°; C11-S12-C15-C16 176°	0.033

**CC(C)c1c(O)cc(Br)cc1S(=O)(=O)[C@@H]1CCS[C@H]2C[C@H]21**

conformer	shape	ΔE (eV)
1	C1-C2-C4-C5 61°; C4-C5-O6-H29 179°; C10-C11-S12-O13 136°; C11-S12-C15-C16 -176°	0.000
2	C1-C2-C4-C5 62°; C4-C5-O6-H29 2°; C10-C11-S12-O13 138°; C11-S12-C15-C16 -177°	0.026
3	C1-C2-C4-C5 62°; C4-C5-O6-H29 178°; C10-C11-S12-O13 134°; C11-S12-C15-C16 -168°	0.037
4	C1-C2-C4-C5 55°; C4-C5-O6-H29 179°; C10-C11-S12-O13 12°; C11-S12-C15-C16 46°	0.100
5	C1-C2-C4-C5 -66°; C4-C5-O6-H29 4°; C10-C11-S12-O13 5°; C11-S12-C15-C16 -179°	0.106

**CC(C)c1c(O)coc1Cl**

conformer	shape	ΔE (eV)
1	C1-C2-C4-C5 -62°; C4-C5-O6-H18 -179°	0.000
2	C1-C2-C4-C5 118°; C4-C5-O6-H18 180°	0.039